Calculated forces (±0.2 kcal/mol/Å), one bond to hydrogen stretched or pressed. Atoms in the order of the SMILES, hydrogens last

| molecule | bond | relaxed length (Å) | length (Å) | force on H, away from its neighbour (kcal/mol/Å) | energy above the relaxed shape (kcal/mol) |
| --- | --- | --- | --- | --- | --- |
| CP(C)C[C@H](C=O)CO | C8–H21 | 1.092 | 1.311 | -86.9 | 11.7 |